Geometry (calculated, gas phase, Å, at the energy minimum)

33
C13H17ClFP
H -1.3337 1.5617 -2.6510
H 5.0557 0.5578 2.1551
C 4.1288 0.7851 1.6290
H -2.5612 -1.6596 0.2822
H 3.6952 1.6789 2.0746
C 0.3070 -0.0838 1.2467
H -2.0724 0.0452 2.1411
C -1.7334 1.1761 -1.7167
C 1.6056 -0.0893 0.7384
Cl -4.4347 -1.0878 1.5546
H -2.6333 1.2854 1.0336
P 2.9685 -0.6253 1.8402
C 1.8024 0.3225 -0.5795
H -3.3054 0.3142 -2.8944
H 2.7814 0.3429 -1.0388
H -4.2866 0.6567 -0.6742
C -0.5911 0.7450 -0.8414
C -3.0864 -0.7150 0.4169
H 4.7303 -2.1704 1.2495
C -2.7208 0.0431 -2.0140
H -2.2692 2.0000 -1.2364
C 3.8109 -1.8503 0.7591
C 0.7126 0.7223 -1.3261
H 4.0594 -1.4446 -0.2220
H 3.1725 -2.7230 0.6322
H -2.1651 -0.8608 -2.2737
F 0.9348 1.1134 -2.5976
H 4.3582 0.9851 0.5819
C -2.1625 0.3001 1.0872
H 0.1439 -0.4015 2.2692
C -0.7843 0.3267 0.4803
C -3.7086 -0.2463 -0.8874
H -4.4187 -1.0043 -1.2186
SMILES: CP(C)c1cc(F)c2c(c1)C[C@@H](Cl)CCC2